Reaction energies (calculated, gas phase, 298.15 K, ±0.4 to 1.2 kcal/mol)

{"reaction": "COCNS(=O)(=O)c1cccc([N+](=O)[O-])c1 + ClCl → COC(Cl)NS(=O)(=O)c1cccc([N+](=O)[O-])c1 + Cl", "type": "chlorination of a saturated carbon", "heat_of_reaction_kcal_per_mol": -30.4}
{"reaction": "COCNS(=O)(=O)c1cccc([N+](=O)[O-])c1 + 3 [H][H] → COCNS(=O)(=O)c1cccc(N)c1 + 2 O", "type": "reduction of the nitro group with hydrogen", "heat_of_reaction_kcal_per_mol": -111.6}
{"reaction": "COCNS(=O)(=O)c1cccc([N+](=O)[O-])c1 + ClCl → COCNS(=O)(=O)c1ccc(Cl)c([N+](=O)[O-])c1 + Cl", "type": "chlorination of the aromatic ring", "heat_of_reaction_kcal_per_mol": -22.1}
{"reaction": "COCNS(=O)(=O)c1cccc([N+](=O)[O-])c1 + ClCl → COCNS(=O)(=O)c1cc([N+](=O)[O-])ccc1Cl + Cl", "type": "chlorination of the aromatic ring", "heat_of_reaction_kcal_per_mol": -25.7}
{"reaction": "COCNS(=O)(=O)c1cccc([N+](=O)[O-])c1 + O[N+](=O)[O-] → COCNS(=O)(=O)c1cc([N+](=O)[O-])cc([N+](=O)[O-])c1 + O", "type": "nitration of the aromatic ring with nitric acid", "heat_of_reaction_kcal_per_mol": -25.9}
{"reaction": "COCNS(=O)(=O)c1cccc([N+](=O)[O-])c1 + O[N+](=O)[O-] → COCNS(=O)(=O)c1cc([N+](=O)[O-])ccc1[N+](=O)[O-] + O", "type": "nitration of the aromatic ring with nitric acid", "heat_of_reaction_kcal_per_mol": -22.4}
{"reaction": "COCNS(=O)(=O)c1cccc([N+](=O)[O-])c1 + ClCl → O=[N+]([O-])c1cccc(S(=O)(=O)NCOCCl)c1 + Cl", "type": "chlorination of a saturated carbon", "heat_of_reaction_kcal_per_mol": -31.8}
{"reaction": "CP(C)(=O)CO → CP(C)(=O)C=O + [H][H]", "type": "loss of hydrogen from the alcohol", "heat_of_reaction_kcal_per_mol": 25.3}
{"reaction": "CP(C)(=O)CO + ClCl → CP(C)(=O)C(O)Cl + Cl", "type": "chlorination of a saturated carbon", "heat_of_reaction_kcal_per_mol": -31.9}
{"reaction": "CP(C)(=O)CO + ClCl → CP(=O)(CO)CCl + Cl", "type": "chlorination of a saturated carbon", "heat_of_reaction_kcal_per_mol": -24.7}
{"reaction": "C#Cc1nccc(C(C)=O)n1 + O[N+](=O)[O-] → C#Cc1ncc([N+](=O)[O-])c(C(C)=O)n1 + O", "type": "nitration of the aromatic ring with nitric acid", "heat_of_reaction_kcal_per_mol": -19.4}
{"reaction": "C#Cc1nccc(C(C)=O)n1 + O → C#Cc1nccc(C(C)(O)O)n1", "type": "hydration of the carbonyl group", "heat_of_reaction_kcal_per_mol": -5.1}
{"reaction": "C#Cc1nccc(C(C)=O)n1 + [H][H] → C#Cc1nccc(C(C)O)n1", "type": "hydrogenation of the C=O bond", "heat_of_reaction_kcal_per_mol": -15.7}
{"reaction": "C#Cc1nccc(C(C)=O)n1 + ClCl → C#Cc1nc(Cl)cc(C(C)=O)n1 + Cl", "type": "chlorination of the aromatic ring", "heat_of_reaction_kcal_per_mol": -29.9}
{"reaction": "C#Cc1nccc(C(C)=O)n1 + CO → C#Cc1nccc(C(C)(O)OC)n1", "type": "addition of methanol to the carbonyl group", "heat_of_reaction_kcal_per_mol": -10.1}
{"reaction": "C#Cc1nccc(C(C)=O)n1 + ClCl → C#Cc1nccc(C(=O)CCl)n1 + Cl", "type": "chlorination of a saturated carbon", "heat_of_reaction_kcal_per_mol": -23.7}
{"reaction": "C#Cc1nccc(C(C)=O)n1 + CN → C#Cc1nccc(C(C)=NC)n1 + O", "type": "imine formation with methylamine", "heat_of_reaction_kcal_per_mol": -2.8}
{"reaction": "CCOC1(C(=O)Oc2ccc[nH]2)C(NO)C1[Si](C)(C)C + [H][H] → CCOC(CNO)(C[Si](C)(C)C)C(=O)Oc1ccc[nH]1", "type": "opening of the three-membered ring with hydrogen", "heat_of_reaction_kcal_per_mol": -30.8}
{"reaction": "CCOC1(C(=O)Oc2ccc[nH]2)C(NO)C1[Si](C)(C)C + C → CC + COC1(C(=O)Oc2ccc[nH]2)C(NO)C1[Si](C)(C)C", "type": "exchange of groups with methane", "heat_of_reaction_kcal_per_mol": 3.7}
{"reaction": "CCOC1(C(=O)Oc2ccc[nH]2)C(NO)C1[Si](C)(C)C + O[N+](=O)[O-] → CCOC1(C(=O)Oc2cc([N+](=O)[O-])c[nH]2)C(NO)C1[Si](C)(C)C + O", "type": "nitration of the aromatic ring with nitric acid", "heat_of_reaction_kcal_per_mol": -32.1}
{"reaction": "CCOC1(C(=O)Oc2ccc[nH]2)C(NO)C1[Si](C)(C)C + C → CCOC1(C)C(NO)C1[Si](C)(C)C + O=COc1ccc[nH]1", "type": "exchange of groups with methane", "heat_of_reaction_kcal_per_mol": 8.5}
{"reaction": "CCOC1(C(=O)Oc2ccc[nH]2)C(NO)C1[Si](C)(C)C + ClCl → CC(Cl)OC1(C(=O)Oc2ccc[nH]2)C(NO)C1[Si](C)(C)C + Cl", "type": "chlorination of a saturated carbon", "heat_of_reaction_kcal_per_mol": -32.3}
{"reaction": "CCOC1(C(=O)Oc2ccc[nH]2)C(NO)C1[Si](C)(C)C + ClCl → CCOC1(C(=O)Oc2cc(Cl)c[nH]2)C(NO)C1[Si](C)(C)C + Cl", "type": "chlorination of the aromatic ring", "heat_of_reaction_kcal_per_mol": -27.5}
{"reaction": "CCOC1(C(=O)Oc2ccc[nH]2)C(NO)C1[Si](C)(C)C + O → CCOC1(C(=O)O)C(NO)C1[Si](C)(C)C + Oc1ccc[nH]1", "type": "hydrolysis of the C(=O)-O bond", "heat_of_reaction_kcal_per_mol": -2.2}
{"reaction": "CCOC1(C(=O)Oc2ccc[nH]2)C(NO)C1[Si](C)(C)C + [H][H] → CCOC(C(=O)Oc1ccc[nH]1)C(C[Si](C)(C)C)NO", "type": "opening of the three-membered ring with hydrogen", "heat_of_reaction_kcal_per_mol": -32.0}
{"reaction": "N#Cc1ccc(COCc2cccs2)cc1 + C → C#N + Cc1ccc(COCc2cccs2)cc1", "type": "exchange of groups with methane", "heat_of_reaction_kcal_per_mol": 9.0}
{"reaction": "N#Cc1ccc(COCc2cccs2)cc1 + ClCl → N#Cc1ccc(COCc2sccc2Cl)cc1 + Cl", "type": "chlorination of the aromatic ring", "heat_of_reaction_kcal_per_mol": -28.7}
{"reaction": "N#Cc1ccc(COCc2cccs2)cc1 + O[N+](=O)[O-] → N#Cc1ccc(COCc2sccc2[N+](=O)[O-])cc1 + O", "type": "nitration of the aromatic ring with nitric acid", "heat_of_reaction_kcal_per_mol": -29.2}
{"reaction": "N#Cc1ccc(COCc2cccs2)cc1 + ClCl → N#Cc1ccc(COC(Cl)c2cccs2)cc1 + Cl", "type": "chlorination of a saturated carbon", "heat_of_reaction_kcal_per_mol": -31.4}
{"reaction": "N#Cc1ccc(COCc2cccs2)cc1 + O[N+](=O)[O-] → N#Cc1ccc(COCc2cccs2)c([N+](=O)[O-])c1 + O", "type": "nitration of the aromatic ring with nitric acid", "heat_of_reaction_kcal_per_mol": -26.1}
{"reaction": "N#Cc1ccc(COCc2cccs2)cc1 + ClCl → N#Cc1ccc(C(Cl)OCc2cccs2)cc1 + Cl", "type": "chlorination of a saturated carbon", "heat_of_reaction_kcal_per_mol": -33.0}
{"reaction": "N#Cc1ccc(COCc2cccs2)cc1 + O → NC(=O)c1ccc(COCc2cccs2)cc1", "type": "addition of water to the C≡N bond", "heat_of_reaction_kcal_per_mol": -17.5}
{"reaction": "N#Cc1ccc(COCc2cccs2)cc1 + ClCl → N#Cc1ccc(COCc2cccs2)cc1Cl + Cl", "type": "chlorination of the aromatic ring", "heat_of_reaction_kcal_per_mol": -26.9}
{"reaction": "Sc1ccncc1S + O[N+](=O)[O-] → O=[N+]([O-])c1nccc(S)c1S + O", "type": "nitration of the aromatic ring with nitric acid", "heat_of_reaction_kcal_per_mol": -25.7}
{"reaction": "Sc1ccncc1S + ClCl → Sc1cnc(Cl)cc1S + Cl", "type": "chlorination of the aromatic ring", "heat_of_reaction_kcal_per_mol": -30.2}
{"reaction": "Sc1ccncc1S + ClCl → Sc1ccnc(Cl)c1S + Cl", "type": "chlorination of the aromatic ring", "heat_of_reaction_kcal_per_mol": -30.0}
{"reaction": "Sc1ccncc1S + O[N+](=O)[O-] → O=[N+]([O-])c1cncc(S)c1S + O", "type": "nitration of the aromatic ring with nitric acid", "heat_of_reaction_kcal_per_mol": -25.1}